**Reaction energies, calculated (isolated molecules, 298.15 K, ±0.02 to 0.05 eV)**

| reaction | type | heat of reaction (eV) |
| --- | --- | --- |
| C#Cc1ccc2cc(CCO)c3c(c2c1)CCCC3 + ClCl (chlorine) ⇌ C#Cc1ccc2cc(CCO)c3c(c2c1)C(Cl)CCC3 + Cl (hydrogen chloride) | chlorination of a saturated carbon | -1.334 |
| C#Cc1ccc2cc(CCO)c3c(c2c1)CCCC3 + O[N+](=O)[O-] (nitric acid) ⇌ C#Cc1ccc2cc(CCO)c3c(c2c1[N+](=O)[O-])CCCC3 + O (water) | nitration of the aromatic ring with nitric acid | -0.898 |
| C1CCC2COC2NC1 + ClCl (chlorine) ⇌ ClC12CCCCNC1OC2 + Cl (hydrogen chloride) | chlorination of a saturated carbon | -1.420 |
| C1CCC2COC2NC1 + ClCl (chlorine) ⇌ ClC1OC2NCCCCC12 + Cl (hydrogen chloride) | chlorination of a saturated carbon | -1.501 |
| CC(C)(C)n1cnc(C#N)c1 + ClCl (chlorine) ⇌ CC(C)(C)n1cnc(C#N)c1Cl + Cl (hydrogen chloride) | chlorination of the aromatic ring | -1.019 |
| CC(C)(C)n1cnc(C#N)c1 + ClCl (chlorine) ⇌ CC(C)(CCl)n1cnc(C#N)c1 + Cl (hydrogen chloride) | chlorination of a saturated carbon | -1.154 |
| C=C(C)CC(=O)NCSC + Cl (hydrogen chloride) ⇌ CSCNC(=O)CC(C)(C)Cl | addition of hydrogen chloride to the C=C bond | -0.740 |
| C=C(C)CC(=O)NCSC + C (methane) ⇌ C=C(C)C (isobutene) + CSCNC(C)=O | exchange of groups with methane | 0.138 |
| N#Cc1oc(F)cc1CN + O (water) ⇌ NCc1cc(F)oc1C(N)=O | addition of water to the C≡N bond | -1.029 |
| N#Cc1oc(F)cc1CN + C (methane) ⇌ C#N (hydrogen cyanide) + Cc1oc(F)cc1CN | exchange of groups with methane | 0.196 |
| NCNCc1ccccc1 + ClCl (chlorine) ⇌ NCNCc1cccc(Cl)c1 + Cl (hydrogen chloride) | chlorination of the aromatic ring | -1.292 |
| NCNCc1ccccc1 + ClCl (chlorine) ⇌ NCNCc1ccc(Cl)cc1 + Cl (hydrogen chloride) | chlorination of the aromatic ring | -1.282 |
| O=C(CCl)CBr + C (methane) ⇌ CCBr (bromoethane) + O=CCCl | exchange of groups with methane | 0.269 |
| O=C(CCl)CBr + ClCl (chlorine) ⇌ O=C(CCl)C(Cl)Br + Cl (hydrogen chloride) | chlorination of a saturated carbon | -0.997 |
| C=CC(O)OC(F)(F)F + Cl (hydrogen chloride) ⇌ OC(CCCl)OC(F)(F)F | addition of hydrogen chloride to the C=C bond | -0.765 |
| C=CC(O)OC(F)(F)F + Br (hydrogen bromide) ⇌ CC(Br)C(O)OC(F)(F)F | addition of hydrogen bromide to the C=C bond | -0.883 |